# Geometry, calculated (isolated molecules, Å, at the energy minimum)

## C[Si](C)(C)c1cc2nncc(C(F)F)c2nc1CCO, C13H17F2N3OSi

37
C[Si](C)(C)c1cc2nncc(C(F)F)c2nc1CCO C13H17F2N3OSi
C -1.1833 0.4770 1.7764
H -1.0149 2.9256 -1.2785
H 3.4774 -1.6726 -2.4541
N -0.6626 1.2223 0.7643
N -1.5529 -1.6735 2.8470
H 2.8154 -0.0430 -2.4361
C -0.2951 -1.5523 0.8185
C 2.8706 -0.9743 -1.8746
H -0.7832 -2.2279 -2.9739
H -2.9852 0.6342 4.6140
O 0.5446 3.6382 -0.1123
H 0.4517 3.4461 -2.1106
C 0.0162 0.6065 -0.1808
H -0.1813 -2.6261 0.8874
C -2.4083 0.2479 3.7878
H 0.3646 1.0408 -2.2373
F -0.9056 3.1712 3.1050
H 1.9798 -3.5416 -0.0505
H 0.4807 -4.0156 -0.8561
C -1.9064 1.0793 2.8176
F -2.9555 2.9228 3.8192
C -1.0328 -0.9147 1.8456
H 2.0011 -4.0445 -1.7380
C 0.1837 -1.7522 -3.1422
Si 1.1928 -1.7358 -1.5704
C 0.5840 1.4864 -1.2637
H -2.4623 2.9600 1.8919
C 0.2452 -0.8192 -0.2101
H 0.0016 -0.7554 -3.5430
C 0.0783 2.9200 -1.2338
C 1.4284 -3.4933 -0.9903
C -2.0935 2.5670 2.8372
N -2.2323 -1.1001 3.7985
H 0.1634 3.2014 0.6570
H 1.6721 1.4971 -1.1614
H 3.3966 -0.7772 -0.9397
H 0.7073 -2.3247 -3.9101

Rotational constants (GHz): 0.480, 0.208, 0.155

## C[Si](C)(C)c1cc[nH]c1, C7H13NSi

22
C[Si](C)(C)c1cc[nH]c1 C7H13NSi
H 0.2723 -1.2121 -2.3156
H -2.3330 -1.3355 -0.5910
H -0.2394 0.3682 2.7183
H -1.4875 1.3395 -1.8880
C 2.2912 -1.4727 -1.5446
N 2.8693 -1.0828 -0.3649
H 2.8514 -2.0108 -2.2878
C 0.9863 -1.0532 -1.5245
H -1.9143 -1.6774 1.0845
H -2.2756 2.2179 -0.5780
C 0.7484 -0.3762 -0.2827
Si -0.8221 0.4068 0.3059
C 1.9479 -0.4221 0.3988
H -0.5778 2.5260 -0.9580
C -1.3398 1.7493 -0.8874
H 3.8226 -1.2499 -0.1062
H -3.1226 -0.4438 0.7093
H -1.4385 1.6132 2.3771
C -0.5314 1.1373 2.0017
H 2.2137 -0.0356 1.3678
H 0.2545 1.8937 1.9772
C -2.1754 -0.8799 0.3880

Rotational constants (GHz): 2.369, 0.888, 0.808

## C[Si](C)(C)c1ccc(B(O)O)cc1/N=N/c1cc(O)ccc1Br, C15H18BBrN2O3Si

41
C[Si](C)(C)c1ccc(B(O)O)cc1/N=N/c1cc(O)ccc1Br C15H18BBrN2O3Si
H 2.5768 -1.2941 -3.6539
H 1.1173 -1.8420 -4.4719
C -3.8885 2.7073 2.1756
H 5.2599 -1.4942 4.1243
H 4.3731 -1.9928 0.8026
H -0.3608 1.3929 -2.1730
H -1.5883 -1.8780 -3.0643
H 3.1843 -1.9888 -1.3399
H -4.2726 1.4574 -1.9272
C 2.8515 -0.9246 1.8744
H 1.2029 1.3521 -2.9838
H -4.3102 3.2257 3.0236
H -1.7194 -1.4080 -1.3615
C -1.0640 -1.8574 -2.1066
C -4.0275 1.9695 -0.1085
H -2.3381 0.8476 -0.8333
C 0.2557 0.8235 -2.8675
C -4.5850 2.6402 0.9820
N -0.8047 0.8439 1.3859
H -0.2382 0.8111 -3.8414
H -0.8793 -2.8905 -1.8082
B 3.6308 -0.9548 3.2334
C 3.4030 -1.5202 0.7297
H 1.1160 0.1615 2.5933
C -2.6371 2.1078 2.2919
C 2.7253 -1.5149 -0.4824
H -5.5565 3.1004 0.8774
Br -1.7293 2.2330 3.9395
N -0.3490 0.2862 0.3605
O -4.7600 1.9387 -1.2548
C 1.6029 -0.3211 1.7550
C 0.9278 -0.3162 0.5333
O 4.8671 -1.5229 3.2495
C -2.0779 1.4372 1.2060
C -2.7856 1.3726 -0.0000
H 2.2667 -0.0688 4.3255
H 1.8335 -2.8323 -3.2051
C 1.4665 -0.9141 -0.6146
O 3.1419 -0.4486 4.4026
Si 0.5446 -0.9198 -2.2621
C 1.6242 -1.8047 -3.5059

Rotational constants (GHz): 0.206, 0.140, 0.086

## C[Si](C)(C)c1ccc(B(O)OC(N)=O)cc1, C10H16BNO3Si

32
C[Si](C)(C)c1ccc(B(O)OC(N)=O)cc1 C10H16BNO3Si
C -2.8336 2.7208 -0.1322
H 3.2320 -3.9021 0.0649
H 0.8353 3.9230 -1.2222
H -3.2844 3.7141 -0.1050
Si -0.9826 2.8475 0.0760
O 0.7991 -3.9437 -0.1539
O 2.4167 -5.5422 -0.0928
H 2.8281 -0.3772 0.2107
C -0.9985 -0.0265 -0.0963
C 1.2500 -5.2144 -0.1794
H -0.4865 3.4358 -2.2803
B 1.6560 -2.8339 -0.0183
C -0.2252 1.1327 0.0335
H -1.0341 -2.1663 -0.2140
H -3.2869 2.1299 0.6650
H -2.0751 0.0516 -0.1838
O 2.9878 -2.9627 0.0932
N 0.2285 -6.0817 -0.3107
C -0.5764 3.6423 1.7172
H -0.7096 -5.7476 -0.4042
H 0.4356 -7.0590 -0.3643
H 1.7989 1.8489 0.2441
H 0.5028 3.7016 1.8661
C -0.2510 3.8680 -1.3072
H -0.9777 4.6554 1.7741
C 0.9745 -1.4376 -0.0038
H -3.0993 2.2624 -1.0857
H -0.9935 3.0655 2.5435
C 1.7538 -0.2809 0.1245
H -0.6387 4.8879 -1.2868
C 1.1645 0.9755 0.1425
C -0.4107 -1.2872 -0.1143

Rotational constants (GHz): 1.335, 0.171, 0.159